Calculated acidities (gas phase, 298.15 K, ±2 kJ/mol)

N#Cc1ccc(C(N)C(=O)O)cc1:

| ion formed | atom | deprotonation enthalpy (kJ/mol) |
| --- | --- | --- |
| N#Cc1ccc(C(N)C(=O)[O-])cc1 | O | 1368.7 |
| N#Cc1ccc([C-](N)C(=O)O)cc1 | C | 1410.5 |

OB(O)n1cnnc1O:

| ion formed | atom | deprotonation enthalpy (kJ/mol) |
| --- | --- | --- |
| [O-]c1nncn1B(O)O | O | 1347.7 |
| [O-]B(O)n1cnnc1O | O | 1351.6 |

CC(C)(C)C(N)C(=O)OCBr:

| ion formed | atom | deprotonation enthalpy (kJ/mol) |
| --- | --- | --- |
| CC(C)(C)[C-](N)C(=O)OCBr | C | 1502.1 |
| CC(C)(C)C([NH-])C(=O)OCBr | N | 1577.6 |

NC(=O)c1cncc(Br)c1:

| ion formed | atom | deprotonation enthalpy (kJ/mol) |
| --- | --- | --- |
| [NH-]C(=O)c1cncc(Br)c1 | N | 1441.0 |

NCN1CCOCC1:

| ion formed | atom | deprotonation enthalpy (kJ/mol) |
| --- | --- | --- |
| [NH-]CN1CCOCC1 | N | 1620.9 |

C=CC1CCC(=O)C(C=C)C1:

| ion formed | atom | deprotonation enthalpy (kJ/mol) |
| --- | --- | --- |
| C=C[C-]1CC(C=C)CCC1=O | C | 1466.3 |
| C=CC1C[CH-]C(=O)C(C=C)C1 | C | 1518.8 |